**Reaction energies (calculated, isolated molecules, 298.15 K, ±0.02 eV)**

reaction: type | heat of reaction (eV) | Gibbs energy of reaction (eV) | log10 K
- CC(N)CCC#N + ClCl (chlorine) = CC(N)C(Cl)CC#N + Cl (hydrogen chloride): chlorination of a saturated carbon | -1.306 | -1.270 | 21.5
- CC(N)CCO + ClCl (chlorine) = CC(N)CC(O)Cl + Cl (hydrogen chloride): chlorination of a saturated carbon | -1.453 | -1.431 | 24.2
- CC(N)CCl + ClCl (chlorine) = CC(N)C(Cl)Cl + Cl (hydrogen chloride): chlorination of a saturated carbon | -1.203 | -1.172 | 19.8